## Computed bond dissociation enthalpy by substituent (isolated molecules, 298.15 K, machine-learned potential, ±2 kJ/mol)

| substituent | molecule | product | bond dissociation enthalpy (kJ/mol) |
| --- | --- | --- | --- |
| H | Cc1cccc(CCl)c1 | Cc1[c]c(CCl)ccc1 + [H] | 472.7 |
| vinyl | C=CCc1cccc(CCl)c1 | C=CCc1[c]c(CCl)ccc1 + [H] | 473.6 |
| acetyl | CC(=O)Cc1cccc(CCl)c1 | CC(=O)Cc1[c]c(CCl)ccc1 + [H] | 473.2 |
| cyano | N#CCc1cccc(CCl)c1 | N#CCc1[c]c(CCl)ccc1 + [H] | 475.3 |
| benzyl | ClCc1cccc(CCc2ccccc2)c1 | ClCc1[c]c(CCc2ccccc2)ccc1 + [H] | 473.5 |
| carboxy | O=C(O)Cc1cccc(CCl)c1 | O=C(O)Cc1[c]c(CCl)ccc1 + [H] | 473.9 |
| chloro | ClCc1cccc(CCl)c1 | ClCc1[c]c(CCl)ccc1 + [H] | 475.2 |
| cyclobutyl | ClCc1cccc(CC2CCC2)c1 | ClCc1[c]c(CC2CCC2)ccc1 + [H] | 472.3 |
| oxiranyl | ClCc1cccc(CC2CO2)c1 | ClCc1[c]c(CC2CO2)ccc1 + [H] | 473.2 |
| methyl | CCc1cccc(CCl)c1 | CCc1[c]c(CCl)ccc1 + [H] | 472.6 |
| formyl | O=CCc1cccc(CCl)c1 | O=CCc1[c]c(CCl)ccc1 + [H] | 473.4 |

| substituent | molecule | product | bond dissociation enthalpy (kJ/mol) |
| --- | --- | --- | --- |
| 4-cyanophenyl | COCCC(O)c1ccc(C#N)cc1 | COC[CH]C(O)c1ccc(C#N)cc1 + [H] | 425.0 |
| 4-pyridyl | COCCC(O)c1ccncc1 | COC[CH]C(O)c1ccncc1 + [H] | 424.3 |
| 4-(trifluoromethyl)phenyl | COCCC(O)c1ccc(C(F)(F)F)cc1 | COC[CH]C(O)c1ccc(C(F)(F)F)cc1 + [H] | 424.5 |
| benzyl | COCCC(O)Cc1ccccc1 | COC[CH]C(O)Cc1ccccc1 + [H] | 423.0 |
| tert-butyl | COCCC(O)C(C)(C)C | COC[CH]C(O)C(C)(C)C + [H] | 421.0 |
| formyl | COCCC(O)C=O | COC[CH]C(O)C=O + [H] | 424.3 |
| ethynyl | C#CC(O)CCOC | C#CC(O)[CH]COC + [H] | 425.6 |
| phenoxy | COCCC(O)Oc1ccccc1 | COC[CH]C(O)Oc1ccccc1 + [H] | 429.2 |
| H | COCCCO | COC[CH]CO + [H] | 423.0 |
| phenyl | COCCC(O)c1ccccc1 | COC[CH]C(O)c1ccccc1 + [H] | 424.0 |
| cyano | COCCC(O)C#N | COC[CH]C(O)C#N + [H] | 426.2 |
| hydroxymethyl | COCCC(O)CO | COC[CH]C(O)CO + [H] | 419.7 |